Computed reaction energies (gas phase, 298.15 K, from a machine-learned potential, ±0.7 kcal/mol)

| reaction | type | heat of reaction (kcal/mol) | ΔG (kcal/mol) |
| --- | --- | --- | --- |
| ON1CC1Cl + Cl (hydrogen chloride) -> ON1CC1 + ClCl (chlorine) | reverse of the chlorination of a saturated carbon | 28.5 | 27.9 |
| SC1C(Cl)N1Br + Cl (hydrogen chloride) -> SC1CN1Br + ClCl (chlorine) | reverse of the chlorination of a saturated carbon | 28.5 | 27.8 |
| SC1(Cl)CN1Br + Cl (hydrogen chloride) -> SC1CN1Br + ClCl (chlorine) | reverse of the chlorination of a saturated carbon | 26.0 | 25.1 |
| SN1CC1Cl + Cl (hydrogen chloride) -> SN1CC1 + ClCl (chlorine) | reverse of the chlorination of a saturated carbon | 28.8 | 28.5 |
| [SiH3]C1CN1c1ccc(Cl)c(Cl)c1 + Cl (hydrogen chloride) -> [SiH3]C1CN1c1ccc(Cl)cc1 + ClCl (chlorine) | reverse of the chlorination of the aromatic ring | 27.3 | 26.7 |
| [SiH3]C1C(Cl)N1c1ccc(Cl)cc1 + Cl (hydrogen chloride) -> [SiH3]C1CN1c1ccc(Cl)cc1 + ClCl (chlorine) | reverse of the chlorination of a saturated carbon | 29.2 | 28.8 |
| [SiH3]C1CN1c1ccc(Cl)cc1Cl + Cl (hydrogen chloride) -> [SiH3]C1CN1c1ccc(Cl)cc1 + ClCl (chlorine) | reverse of the chlorination of the aromatic ring | 28.3 | 27.5 |
| O=[N+]([O-])c1cc(Cl)ccc1N1CC1[SiH3] + O (water) -> [SiH3]C1CN1c1ccc(Cl)cc1 + O[N+](=O)[O-] (nitric acid) | reverse of the nitration of the aromatic ring with nitric acid | 25.4 | 23.5 |
| O=[N+]([O-])c1cnccc1N1CC1 + O (water) -> c1cc(N2CC2)ccn1 + O[N+](=O)[O-] (nitric acid) | reverse of the nitration of the aromatic ring with nitric acid | 25.6 | 23.8 |
| Clc1cc(N2CC2)ccn1 + Cl (hydrogen chloride) -> c1cc(N2CC2)ccn1 + ClCl (chlorine) | reverse of the chlorination of the aromatic ring | 31.0 | 30.6 |
| Clc1cnccc1N1CC1 + Cl (hydrogen chloride) -> c1cc(N2CC2)ccn1 + ClCl (chlorine) | reverse of the chlorination of the aromatic ring | 28.2 | 27.4 |
| O=[N+]([O-])c1cc(N2CC2)ccn1 + O (water) -> c1cc(N2CC2)ccn1 + O[N+](=O)[O-] (nitric acid) | reverse of the nitration of the aromatic ring with nitric acid | 29.3 | 28.0 |
| ClC(c1ccccc1)N1CC1 + Cl (hydrogen chloride) -> c1ccc(CN2CC2)cc1 + ClCl (chlorine) | reverse of the chlorination of a saturated carbon | 31.9 | 30.9 |
| O=[N+]([O-])c1ccc(CN2CC2)cc1 + O (water) -> c1ccc(CN2CC2)cc1 + O[N+](=O)[O-] (nitric acid) | reverse of the nitration of the aromatic ring with nitric acid | 31.2 | 29.8 |
| Clc1ccccc1CN1CC1 + Cl (hydrogen chloride) -> c1ccc(CN2CC2)cc1 + ClCl (chlorine) | reverse of the chlorination of the aromatic ring | 30.3 | 29.5 |
| ClC1CN1Cc1ccccc1 + Cl (hydrogen chloride) -> c1ccc(CN2CC2)cc1 + ClCl (chlorine) | reverse of the chlorination of a saturated carbon | 29.5 | 28.8 |